## Computed geometry and vibrations (gas phase, Å, at the energy minimum)

### NCS(=O)(=O)[C@H](Cl)COCn1ncnn1, C5H10ClN5O3S

Harmonic vibrations (cm^-1): 28, 42, 53, 65, 87, 94, 138, 143, 185, 208, 263, 274, 279, 317, 348, 376, 412, 460, 491, 504, 647, 673, 690, 719, 764, 782, 792, 852, 879, 900, 944, 1017, 1034, 1046, 1055, 1081, 1132, 1145, 1151, 1164, 1167, 1228, 1231, 1260, 1290, 1310, 1316, 1317, 1354, 1374, 1396, 1397, 1420, 1437, 1467, 1495, 1499, 1506, 1669, 3036, 3078, 3096, 3097, 3104, 3171, 3179, 3295, 3513, 3604
Zero-point energy: 488 kJ/mol
Entropy at 298.15 K (vibrations below 60 cm^-1 counted as 60): 522.1 J/(mol K)
Rotational constants (GHz): 0.768, 0.399, 0.324

25
NCS(=O)(=O)[C@H](Cl)COCn1ncnn1 C5H10ClN5O3S
N 0.359 2.832 -0.453
H 3.311 1.855 0.049
S -0.300 -1.098 1.487
H -0.236 0.810 -2.880
N 1.982 -2.194 0.691
O -1.175 0.070 -1.276
O -0.479 -1.948 2.628
N 0.484 1.736 -1.187
H -2.978 0.638 -0.444
H -1.337 1.977 -2.072
C 0.631 -2.026 0.244
C -1.951 -0.745 0.823
Cl -2.664 -2.206 0.122
H 2.021 -2.693 1.570
N 1.510 3.010 0.137
C -1.952 0.417 -0.140
C -0.621 1.168 -1.931
H 0.587 -1.455 -0.678
C 2.293 1.986 -0.267
H 0.129 -2.982 0.127
N 1.677 1.163 -1.100
H -1.527 1.279 0.377
O 0.323 0.189 1.647
H -2.522 -0.490 1.715
H 2.433 -1.296 0.810

### C=CC[C@H](NC(C)=O)C(=O)O, C7H11NO3

Harmonic vibrations (cm^-1): 62, 73, 85, 103, 110, 135, 203, 242, 271, 320, 355, 413, 454, 527, 535, 582, 643, 652, 741, 780, 846, 889, 900, 946, 950, 997, 1019, 1045, 1066, 1080, 1105, 1179, 1233, 1272, 1285, 1312, 1343, 1368, 1388, 1413, 1455, 1460, 1480, 1481, 1493, 1561, 1687, 1700, 1828, 3048, 3059, 3062, 3115, 3137, 3148, 3154, 3181, 3234, 3392, 3603
Zero-point energy: 474 kJ/mol
Entropy at 298.15 K (vibrations below 60 cm^-1 counted as 60): 449.0 J/(mol K)
Rotational constants (GHz): 1.329, 0.918, 0.605

22
C=CC[C@H](NC(C)=O)C(=O)O C7H11NO3
H 1.865 1.747 2.791
H -1.347 0.582 -1.322
H -0.154 -1.072 -2.491
C -0.365 0.599 -0.843
O -1.229 -1.978 -1.474
N -0.283 -0.577 0.010
H -0.194 -3.711 0.291
H 1.943 1.898 0.355
C -0.774 -1.778 -0.348
H -1.122 1.940 0.641
C -0.739 -2.860 0.693
O 1.494 1.426 -2.134
C 0.958 1.756 2.203
C 0.994 1.847 0.873
C 0.674 0.562 -1.973
H -0.279 -2.537 1.623
H -0.207 2.711 -0.662
H 0.018 1.718 2.739
O 0.583 -0.490 -2.783
H 0.156 -0.459 0.909
H -1.760 -3.181 0.887
C -0.233 1.857 0.013